# Vibrations, computed (gas phase, harmonic)

## C=C[C@@H]1C(=O)N[C@@H]1Br, C5H6BrNO

Frequencies (harmonic, cm-1): 54, 64, 156, 211, 275, 312, 411, 460, 491, 606, 660, 717, 807, 904, 925, 951, 1014, 1016, 1059, 1150, 1177, 1200, 1264, 1296, 1302, 1332, 1380, 1468, 1693, 1873, 3088, 3142, 3150, 3182, 3246, 3624
Zero-point energy: 273.1 kJ/mol
Entropy at 298.15 K (vibrations below 60 cm^-1 counted as 60): 385.4 J/(mol K)
Rotational constants (GHz): 1.949, 1.023, 0.731

## C=C[C@@H]1C(=O)N[C@@H]1C, C6H9NO

Frequencies (harmonic, cm-1): 61, 81, 168, 216, 247, 335, 369, 436, 481, 531, 634, 712, 752, 835, 894, 912, 962, 1012, 1027, 1066, 1087, 1118, 1144, 1198, 1209, 1295, 1334, 1342, 1388, 1400, 1423, 1457, 1498, 1502, 1687, 1845, 3040, 3058, 3076, 3115, 3132, 3144, 3155, 3247, 3623
Zero-point energy: 372.3 kJ/mol
Entropy at 298.15 K (vibrations below 60 cm^-1 counted as 60): 373.6 J/(mol K)
Rotational constants (GHz): 2.522, 2.255, 1.391

## C=C[C@@H]1C(=O)N[C@@H]1C#N, C6H6N2O

Frequencies (harmonic, cm-1): 42, 69, 130, 195, 214, 284, 373, 413, 482, 510, 561, 639, 723, 798, 824, 919, 954, 983, 1013, 1030, 1080, 1149, 1182, 1200, 1262, 1293, 1334, 1378, 1382, 1468, 1696, 1875, 2293, 3089, 3109, 3151, 3167, 3247, 3627
Zero-point energy: 293.9 kJ/mol
Entropy at 298.15 K (vibrations below 60 cm^-1 counted as 60): 386.5 J/(mol K)
Rotational constants (GHz): 1.981, 1.615, 0.995

## C=C[C@@H]1C(=O)N[C@@H]1C(C)=O, C7H9NO2

Frequencies (harmonic, cm-1): 59, 68, 77, 105, 143, 206, 238, 320, 347, 405, 454, 489, 570, 604, 642, 733, 782, 810, 905, 947, 950, 965, 1023, 1029, 1049, 1077, 1151, 1186, 1199, 1218, 1267, 1295, 1332, 1362, 1389, 1408, 1467, 1473, 1486, 1693, 1778, 1866, 3042, 3060, 3104, 3114, 3146, 3155, 3166, 3243, 3615
Zero-point energy: 396.0 kJ/mol
Entropy at 298.15 K (vibrations below 60 cm^-1 counted as 60): 422.8 J/(mol K)
Rotational constants (GHz): 1.675, 1.254, 0.843

## C=C[C@@H]1C(=O)N[C@H]1C(C)=O, C7H9NO2

Frequencies (harmonic, cm-1): 57, 60, 79, 105, 134, 213, 216, 316, 342, 396, 424, 515, 568, 598, 649, 708, 756, 880, 916, 947, 949, 964, 1014, 1031, 1057, 1086, 1147, 1180, 1205, 1219, 1254, 1299, 1326, 1359, 1392, 1409, 1467, 1475, 1486, 1692, 1780, 1866, 3042, 3055, 3082, 3113, 3147, 3156, 3165, 3244, 3614
Zero-point energy: 395.7 kJ/mol
Entropy at 298.15 K (vibrations below 60 cm^-1 counted as 60): 425.9 J/(mol K)
Rotational constants (GHz): 1.705, 1.127, 0.753

## C=C[C@@H]1C(=O)N[C@H]1C(N)=O, C6H8N2O2

Frequencies (harmonic, cm-1): 54, 72, 84, 139, 204, 242, 281, 300, 400, 428, 491, 532, 577, 617, 646, 731, 753, 774, 852, 950, 964, 990, 1017, 1027, 1058, 1092, 1103, 1159, 1213, 1241, 1322, 1337, 1355, 1369, 1403, 1457, 1610, 1688, 1772, 1860, 3072, 3109, 3153, 3164, 3251, 3598, 3604, 3744
Zero-point energy: 370.0 kJ/mol
Entropy at 298.15 K (vibrations below 60 cm^-1 counted as 60): 412.7 J/(mol K)
Rotational constants (GHz): 2.274, 0.995, 0.749